# Calculated proton affinities (isolated molecules, 298.15 K, machine-learned potential, ±3 kJ/mol)

## CC(=NO)C(N)(C[Si](C)(C)C)NC(=O)c1ncc(O)cc1[N+](=O)[O-]

{"ion_formed": "CC(=NO)C([NH3+])(C[Si](C)(C)C)NC(=O)c1ncc(O)cc1[N+](=O)[O-]", "atom": "N", "proton_affinity_kj_per_mol": 981}
{"ion_formed": "CC(=[NH+]O)C(N)(C[Si](C)(C)C)NC(=O)c1ncc(O)cc1[N+](=O)[O-]", "atom": "N", "proton_affinity_kj_per_mol": 959}
{"ion_formed": "CC(=NO)C(N)(C[Si](C)(C)C)NC(=O)c1[nH+]cc(O)cc1[N+](=O)[O-]", "atom": "N", "proton_affinity_kj_per_mol": 931}
{"ion_formed": "CC(=NO)C(N)(C[Si](C)(C)C)NC(=[OH+])c1ncc(O)cc1[N+](=O)[O-]", "atom": "O", "proton_affinity_kj_per_mol": 928}
{"ion_formed": "CC(=NO)C(N)(C[Si](C)(C)C)NC(=O)c1ncc([OH2+])cc1[N+](=O)[O-]", "atom": "O", "proton_affinity_kj_per_mol": 681}

## CC(=Nc1ccsc1)C1CCNCCC1C(F)F

{"ion_formed": "CC(=[NH+]c1ccsc1)C1CCNCCC1C(F)F", "atom": "N", "proton_affinity_kj_per_mol": 1012}
{"ion_formed": "CC(=Nc1ccsc1)C1CC[NH2+]CCC1C(F)F", "atom": "N", "proton_affinity_kj_per_mol": 998}

## CC(=O)C#Cc1nnoc1C(=O)OCOC(C)=O

{"ion_formed": "CC(=O)OCOC(=O)c1onnc1C#CC(C)=[OH+]", "atom": "O", "proton_affinity_kj_per_mol": 885}
{"ion_formed": "CC(=O)C#Cc1nnoc1C(=[OH+])OCOC(C)=O", "atom": "O", "proton_affinity_kj_per_mol": 825}
{"ion_formed": "CC(=O)C#Cc1[nH+]noc1C(=O)OCOC(C)=O", "atom": "N", "proton_affinity_kj_per_mol": 793}
{"ion_formed": "CC(=O)C#Cc1n[nH+]oc1C(=O)OCOC(C)=O", "atom": "N", "proton_affinity_kj_per_mol": 764}